# Computed conformers (isolated molecules, atoms numbered as in the SMILES, hydrogens last, from a machine-learned potential, ±0.1 kcal/mol)

## Cc1cccc2nc(C#N)cc(N(C)N)c12

| conformer | shape | energy above the lowest (kcal/mol) |
| --- | --- | --- |
| 1 | C11-C12-N13-C14 111°; C12-N13-N15-H27 92° | 0.00 |
| 2 | C11-C12-N13-C14 106°; C12-N13-N15-H27 -72° | 2.01 |

## Cc1cccc2nc(CO)c(C(=O)Nc3ccccc3)nc12

| conformer | shape | energy above the lowest (kcal/mol) |
| --- | --- | --- |
| 1 | N7-C8-C9-O10 -114°; C8-C9-O10-H31 -77°; C8-C11-C12-O13 -6°; C11-C12-N14-C15 180°; C12-N14-C15-C16 3°; hydrogen bond O10-H···O13 1.91 Å; hydrogen bond N14-H···N21 2.05 Å | 0.00 |
| 2 | N7-C8-C9-O10 1°; C8-C9-O10-H31 -1°; C8-C11-C12-O13 0°; C11-C12-N14-C15 178°; C12-N14-C15-C16 1°; hydrogen bond O10-H···N7 1.96 Å; hydrogen bond N14-H···N21 2.09 Å | 0.22 |